## Computed bond dissociation enthalpies (isolated molecules, 298.15 K, machine-learned potential, ±1.9 kJ/mol)

### [SiH3]C=CC1CC1c1ccco1

bond: radicals formed; bond dissociation enthalpy (kJ/mol)
- Si-H: [SiH2]C=CC1CC1c1ccco1 + hydrogen atom, [H]; 377.2
- C-H: [SiH3]C=C[C]1CC1c1ccco1 + hydrogen atom, [H]; 398.3
- C-H: [SiH3]C=CC1C[C]1c1ccco1 + hydrogen atom, [H]; 399.4
- C-Si: [SiH3] + [CH]=CC1CC1c1ccco1; 409.4
- C-H: [SiH3][C]=CC1CC1c1ccco1 + hydrogen atom, [H]; 435.1
- C-H: [SiH3]C=[C]C1CC1c1ccco1 + hydrogen atom, [H]; 443.2
- C-C: [CH]=C[SiH3] + [CH]1CC1c1ccco1; 453.8
- C-H: [SiH3]C=CC1[CH]C1c1ccco1 + hydrogen atom, [H]; 458.0
- C-H: [SiH3]C=CC1CC1c1cc[c]o1 + hydrogen atom, [H]; 500.6
- C-H: [SiH3]C=CC1CC1c1c[c]co1 + hydrogen atom, [H]; 501.2
- C-H: [SiH3]C=CC1CC1c1[c]cco1 + hydrogen atom, [H]; 501.3
- C-C: [SiH3]C=CC1[CH]C1 + [c]1ccco1; 509.2

### bromocyclopropane, BrC1CC1

- C-Br: bromine atom, [Br] + [CH]1CC1; 324.3
- C-H: Br[C]1CC1 + hydrogen atom, [H]; 441.1
- C-H: BrC1[CH]C1 + hydrogen atom, [H]; 450.5

### C#CC1CC1N(C)C

- C-N: C#CC1CC1[N]C + methyl radical, [CH3]; 320.7
- C-N: C#CC1[CH]C1 + C[N]C; 384.7
- C-H: C#CC1CC1N([CH2])C + hydrogen atom, [H]; 391.0
- C-H: C#CC1C[C]1N(C)C + hydrogen atom, [H]; 413.7
- C-H: C#C[C]1CC1N(C)C + hydrogen atom, [H]; 419.6
- C-H: C#CC1[CH]C1N(C)C + hydrogen atom, [H]; 462.3
- C-H: [C]#CC1CC1N(C)C + hydrogen atom, [H]; 543.5
- C-C: [C]#C + CN(C)C1[CH]C1; 566.7